## Conformers, calculated (isolated molecules, atoms numbered as in the SMILES, hydrogens last, ±0.4 kJ/mol)

### CC(=O)Cc1nc2nc(N)cnc2nc1C(C)=O

| conformer | shape | energy above the lowest (kJ/mol) |
| --- | --- | --- |
| 1 | C1-C2-C4-C5 164°; C2-C4-C5-N6 119°; N8-C9-N10-H24 -13°; N14-C15-C16-C17 -11° | 0.0 |
| 2 | C1-C2-C4-C5 -165°; C2-C4-C5-N6 -119°; N8-C9-N10-H24 -162°; N14-C15-C16-C17 14° | 0.2 |
| 3 | C1-C2-C4-C5 -13°; C2-C4-C5-N6 101°; N8-C9-N10-H24 163°; N14-C15-C16-C17 18° | 10.6 |

### CC(C)CCCC=O

| conformer | shape | energy above the lowest (kJ/mol) |
| --- | --- | --- |
| 1 | C1-C2-C4-C5 -62°; C2-C4-C5-C6 -175°; C4-C5-C6-C7 180°; C5-C6-C7-O8 -1° | 0.0 |
| 2 | C1-C2-C4-C5 -174°; C2-C4-C5-C6 175°; C4-C5-C6-C7 73°; C5-C6-C7-O8 7° | 0.1 |
| 3 | C1-C2-C4-C5 179°; C2-C4-C5-C6 -60°; C4-C5-C6-C7 -174°; C5-C6-C7-O8 -1° | 1.6 |
| 4 | C1-C2-C4-C5 63°; C2-C4-C5-C6 175°; C4-C5-C6-C7 66°; C5-C6-C7-O8 -126° | 2.6 |
| 5 | C1-C2-C4-C5 -63°; C2-C4-C5-C6 -180°; C4-C5-C6-C7 -180°; C5-C6-C7-O8 0° | 3.1 |

### C[C@@H](c1ccccc1)[C@@H]1[C@H](B(O)O)CCC[C@@H]1C(C)(C)C

| conformer | shape | energy above the lowest (kJ/mol) |
| --- | --- | --- |
| 1 | C1-C2-C3-C4 47°; C1-C2-C9-C10 -95°; C9-C10-B11-O12 36°; C10-B11-O12-H33 -5°; C10-B11-O13-H34 -174°; C2 on C9 axial; B11 on C10 equatorial; C18 on C17 equatorial | 0.0 |
| 2 | C1-C2-C3-C4 48°; C1-C2-C9-C10 -84°; C9-C10-B11-O12 48°; C10-B11-O12-H33 -5°; C10-B11-O13-H34 -174°; C2 on C9 axial; B11 on C10 equatorial; C18 on C17 equatorial | 1.1 |
| 3 | C1-C2-C3-C4 -111°; C1-C2-C9-C10 162°; C9-C10-B11-O12 58°; C10-B11-O12-H33 -175°; C10-B11-O13-H34 -179°; C2 on C9 axial; B11 on C10 equatorial; C18 on C17 equatorial | 15.6 |

### OC/C=C/C=C\C=C\c1ccco1

| conformer | shape | energy above the lowest (kJ/mol) |
| --- | --- | --- |
| 1 | H14-O1-C2-C3 -54°; O1-C2-C3-C4 120°; C3-C4-C5-C6 -179°; C5-C6-C7-C8 -180°; C7-C8-C9-C10 -180° | 0.0 |
| 2 | H14-O1-C2-C3 -63°; O1-C2-C3-C4 -6°; C3-C4-C5-C6 180°; C5-C6-C7-C8 -180°; C7-C8-C9-C10 -180° | 1.9 |
| 3 | H14-O1-C2-C3 180°; O1-C2-C3-C4 0°; C3-C4-C5-C6 -180°; C5-C6-C7-C8 180°; C7-C8-C9-C10 -180° | 3.7 |
| 4 | H14-O1-C2-C3 -55°; O1-C2-C3-C4 120°; C3-C4-C5-C6 -180°; C5-C6-C7-C8 -180°; C7-C8-C9-C10 0° | 5.6 |
| 5 | H14-O1-C2-C3 61°; O1-C2-C3-C4 113°; C3-C4-C5-C6 180°; C5-C6-C7-C8 180°; C7-C8-C9-C10 -1° | 11.7 |

### O=C(O)[C@@H]1CCC[C@@H](C(=O)Nc2ncnnc2Br)CC1

| conformer | shape | energy above the lowest (kJ/mol) |
| --- | --- | --- |
| 1 | O1-C2-O3-H21 -1°; O1-C2-C4-C5 101°; C7-C8-C9-O10 99°; C8-C9-N11-C12 -3°; C9-N11-C12-N13 6° | 0.0 |
| 2 | O1-C2-O3-H21 0°; O1-C2-C4-C5 -129°; C7-C8-C9-O10 102°; C8-C9-N11-C12 -11°; C9-N11-C12-N13 2° | 2.6 |
| 3 | O1-C2-O3-H21 1°; O1-C2-C4-C5 129°; C7-C8-C9-O10 22°; C8-C9-N11-C12 5°; C9-N11-C12-N13 1° | 7.9 |
| 4 | O1-C2-O3-H21 -1°; O1-C2-C4-C5 102°; C7-C8-C9-O10 100°; C8-C9-N11-C12 -4°; C9-N11-C12-N13 6° | 10.1 |
| 5 | O1-C2-O3-H21 -1°; O1-C2-C4-C5 107°; C7-C8-C9-O10 92°; C8-C9-N11-C12 174°; C9-N11-C12-N13 10° | 10.7 |

### O=[N+]([O-])C[C@@H](CO)c1ccc(C(F)(F)F)cc1

| conformer | shape | energy above the lowest (kJ/mol) |
| --- | --- | --- |
| 1 | O1-N2-C4-C5 72°; N2-C4-C5-C6 -60°; C4-C5-C6-O7 -47°; C5-C6-O7-H23 86°; C4-C5-C8-C9 106°; hydrogen bond O7-H···O1 2.26 Å | 0.0 |
| 2 | O1-N2-C4-C5 130°; N2-C4-C5-C6 -179°; C4-C5-C6-O7 61°; C5-C6-O7-H23 70°; C4-C5-C8-C9 143° | 1.8 |
| 3 | O1-N2-C4-C5 131°; N2-C4-C5-C6 179°; C4-C5-C6-O7 -58°; C5-C6-O7-H23 -177°; C4-C5-C8-C9 118° | 2.0 |
| 4 | O1-N2-C4-C5 -130°; N2-C4-C5-C6 59°; C4-C5-C6-O7 56°; C5-C6-O7-H23 -171°; C4-C5-C8-C9 -60° | 3.3 |
| 5 | O1-N2-C4-C5 67°; N2-C4-C5-C6 60°; C4-C5-C6-O7 -177°; C5-C6-O7-H23 -65°; C4-C5-C8-C9 123° | 5.6 |